Computed conformers of O=C(CCO)C(=O)CCc1ccccc1 (gas phase, atoms numbered as in the SMILES, hydrogens last, ±0.1 kcal/mol):

conformer,shape,energy above the lowest (kcal/mol)
1,O1-C2-C3-C4 -140°; C2-C3-C4-O5 45°; C3-C4-O5-H20 -161°; O1-C2-C6-O7 -136°; C2-C6-C8-C9 153°,0.00
2,O1-C2-C3-C4 5°; C2-C3-C4-O5 -64°; C3-C4-O5-H20 69°; O1-C2-C6-O7 -179°; C2-C6-C8-C9 -178°; hydrogen bond O5-H···O1 2.21 Å,1.12
3,O1-C2-C3-C4 5°; C2-C3-C4-O5 -64°; C3-C4-O5-H20 69°; O1-C2-C6-O7 -175°; C2-C6-C8-C9 -81°; hydrogen bond O5-H···O1 2.21 Å,1.60
4,O1-C2-C3-C4 119°; C2-C3-C4-O5 95°; C3-C4-O5-H20 -48°; O1-C2-C6-O7 168°; C2-C6-C8-C9 -117°; hydrogen bond O5-H···O7 1.95 Å,2.05
5,O1-C2-C3-C4 106°; C2-C3-C4-O5 -59°; C3-C4-O5-H20 -59°; O1-C2-C6-O7 167°; C2-C6-C8-C9 -70°,2.11